Electron affinities of radicals, computed (gas phase, 298.15 K, ±0.03 eV)

radical: anion; electron affinity (eV)
COC(C)N([NH])c1nnnc(Cl)c1C#Cc1nnsn1: COC(C)N([NH-])c1nnnc(Cl)c1C#Cc1nnsn1; 2.299
COC(C)C(=NO)c1cnn(C=N[O])n1: COC(C)C(=NO)c1cnn(C=N[O-])n1; 2.578
COC(C)C(=N[O])c1cnn(C=NO)n1: COC(C)C(=N[O-])c1cnn(C=NO)n1; 2.611